Vibrations (computed, gas phase, harmonic)

CC(=O)C[N@@]1C[C@@H]1S(C)(=O)=O, C6H11NO3S:

Vibrational wavenumbers, cm⁻¹: 40, 49, 92, 110, 125, 162, 200, 233, 260, 310, 319, 374, 398, 436, 481, 520, 528, 607, 711, 802, 837, 852, 882, 911, 949, 976, 986, 1016, 1062, 1088, 1102, 1132, 1178, 1187, 1206, 1246, 1289, 1355, 1370, 1380, 1389, 1410, 1451, 1455, 1467, 1475, 1487, 1500, 1787, 2941, 3045, 3069, 3076, 3116, 3125, 3165, 3167, 3176, 3194, 3239
Zero-point energy: 109.4 kcal/mol
Entropy at 298.15 K (vibrations below 60 cm^-1 counted as 60): 456.7 J/(mol K)
Rotational constants (GHz): 1.943, 0.601, 0.518

CC(=O)C[N@@]1C[C@H]1S(C)(=O)=O, C6H11NO3S:

Vibrational wavenumbers, cm⁻¹: 34, 67, 100, 116, 148, 187, 198, 225, 274, 299, 345, 376, 388, 442, 478, 521, 547, 608, 681, 783, 818, 853, 871, 918, 954, 984, 991, 1013, 1060, 1091, 1115, 1130, 1159, 1181, 1213, 1278, 1311, 1357, 1362, 1369, 1389, 1414, 1457, 1464, 1472, 1477, 1487, 1513, 1779, 3028, 3045, 3064, 3071, 3112, 3119, 3160, 3165, 3167, 3191, 3220
Zero-point energy: 109.6 kcal/mol
Entropy at 298.15 K (vibrations below 60 cm^-1 counted as 60): 450.7 J/(mol K)
Rotational constants (GHz): 1.553, 0.803, 0.666

CNCC(C)(C)c1nc(NN)nc(Cl)c1N(C)O, C10H19ClN6O:

Vibrational wavenumbers, cm⁻¹: 31, 46, 82, 102, 115, 129, 148, 158, 171, 178, 188, 197, 202, 226, 240, 251, 262, 273, 278, 298, 308, 334, 364, 371, 428, 434, 480, 491, 504, 529, 563, 598, 669, 690, 739, 750, 766, 814, 828, 855, 905, 910, 941, 946, 957, 985, 1017, 1031, 1043, 1093, 1137, 1142, 1147, 1163, 1180, 1206, 1218, 1234, 1237, 1258, 1264, 1324, 1348, 1368, 1385, 1392, 1398, 1421, 1444, 1447, 1460, 1478, 1480, 1487, 1493, 1500, 1507, 1515, 1520, 1522, 1525, 1528, 1543, 1582, 1609, 1710, 2958, 2994, 3031, 3039, 3040, 3083, 3102, 3105, 3108, 3116, 3128, 3129, 3132, 3141, 3462, 3469, 3508, 3548, 3648
Zero-point energy: 194.2 kcal/mol
Entropy at 298.15 K (vibrations below 60 cm^-1 counted as 60): 588.3 J/(mol K)
Rotational constants (GHz): 0.413, 0.365, 0.243

OB(O)/C=C/C=C/c1ccc(C(F)(F)F)cc1, C11H10BF3O2:

Vibrational wavenumbers, cm⁻¹: 2, 17, 34, 43, 59, 102, 114, 175, 187, 215, 222, 291, 302, 346, 400, 409, 426, 457, 477, 507, 514, 552, 560, 586, 601, 645, 652, 661, 747, 772, 819, 836, 848, 859, 872, 902, 968, 981, 990, 1011, 1033, 1034, 1035, 1092, 1129, 1153, 1176, 1203, 1207, 1215, 1244, 1300, 1325, 1332, 1342, 1353, 1360, 1397, 1427, 1447, 1557, 1619, 1649, 1664, 1680, 3115, 3147, 3150, 3161, 3185, 3198, 3212, 3214, 3864, 3898
Zero-point energy: 123.3 kcal/mol
Entropy at 298.15 K (vibrations below 60 cm^-1 counted as 60): 540.1 J/(mol K)
Rotational constants (GHz): 2.013, 0.113, 0.109